Isomers, calculated (gas phase, 298.15 K)

C9H7Br2F3 (±0.6 kcal/mol)

isomer: ΔH relative to the lowest isomer listed (kcal/mol)
FC(F)(F)c1ccc([C@H](Br)CBr)cc1: 0.0
FC(F)(F)c1ccc(CC(Br)Br)cc1: 2.9

C9H10O4S2 (±0.2 kcal/mol)

CS(=O)(=O)COC(=O)/C=C\c1cccs1: 4.3
CS(=O)(=O)COC(=O)/C=C/c1cccs1: 0.0